Conformers (computed, isolated molecules, atoms numbered as in the SMILES, hydrogens last, machine-learned potential, ±0.1 kcal/mol)

**COC(=O)[C@H](c1cc[nH]n1)[C@@H]1CO1**

conformer	shape	energy above the lowest (kcal/mol)
1	C1-O2-C3-O4 2°; O2-C3-C5-C6 -129°; C3-C5-C6-C7 -50°; C3-C5-C11-C12 38°	0.00
2	C1-O2-C3-O4 1°; O2-C3-C5-C6 -171°; C3-C5-C6-C7 -54°; C3-C5-C11-C12 144°	0.62
3	C1-O2-C3-O4 -1°; O2-C3-C5-C6 -57°; C3-C5-C6-C7 -60°; C3-C5-C11-C12 154°	0.95
4	C1-O2-C3-O4 -2°; O2-C3-C5-C6 -102°; C3-C5-C6-C7 -56°; C3-C5-C11-C12 -94°	1.08
5	C1-O2-C3-O4 4°; O2-C3-C5-C6 -132°; C3-C5-C6-C7 55°; C3-C5-C11-C12 39°	1.66

**COC(=O)[C@H](c1ccc(C#N)nn1)C(C)C**

conformer	shape	energy above the lowest (kcal/mol)
1	C1-O2-C3-O4 0°; O2-C3-C5-C6 -120°; C3-C5-C6-C7 -56°; C3-C5-C14-C15 -179°	0.00
2	C1-O2-C3-O4 1°; O2-C3-C5-C6 -156°; C3-C5-C6-C7 -47°; C3-C5-C14-C15 63°	1.02
3	C1-O2-C3-O4 1°; O2-C3-C5-C6 -131°; C3-C5-C6-C7 -32°; C3-C5-C14-C15 -58°	1.10
4	C1-O2-C3-O4 0°; O2-C3-C5-C6 67°; C3-C5-C6-C7 -64°; C3-C5-C14-C15 -175°	1.85

**COC(=O)[C@H](c1ccc(Cl)c(N)c1)[P@@](C)CN**

conformer	shape	energy above the lowest (kcal/mol)
1	C1-O2-C3-O4 1°; O2-C3-C5-C6 -122°; C3-C5-C6-C7 -38°; C9-C11-N12-H24 156°; C3-C5-P14-C15 82°	0.00
2	C1-O2-C3-O4 1°; O2-C3-C5-C6 -138°; C3-C5-C6-C7 126°; C9-C11-N12-H24 158°; C3-C5-P14-C15 -165°	0.24
3	C1-O2-C3-O4 1°; O2-C3-C5-C6 -144°; C3-C5-C6-C7 -59°; C9-C11-N12-H24 23°; C3-C5-P14-C15 -169°	0.81
4	C1-O2-C3-O4 -1°; O2-C3-C5-C6 -104°; C3-C5-C6-C7 127°; C9-C11-N12-H24 158°; C3-C5-P14-C15 -157°	1.75

**COC(=O)[C@H](c1ccccc1)[C@@H]1CCCN1**

conformer	shape	energy above the lowest (kcal/mol)
1	C1-O2-C3-O4 -2°; O2-C3-C5-C6 -91°; C3-C5-C6-C7 130°; C3-C5-C12-C13 -61°	0.00
2	C1-O2-C3-O4 -2°; O2-C3-C5-C6 -70°; C3-C5-C6-C7 -53°; C3-C5-C12-C13 -176°	1.06
3	C1-O2-C3-O4 1°; O2-C3-C5-C6 77°; C3-C5-C6-C7 -64°; C3-C5-C12-C13 -56°	1.20
4	C1-O2-C3-O4 -2°; O2-C3-C5-C6 -69°; C3-C5-C6-C7 -35°; C3-C5-C12-C13 68°; hydrogen bond N16-H···O4 2.28 Å	2.24
5	C1-O2-C3-O4 -2°; O2-C3-C5-C6 -90°; C3-C5-C6-C7 -57°; C3-C5-C12-C13 -59°	2.40